## Effects of one substituent (computed, isolated molecules, 298.15 K, ±2 kJ/mol)

### Addition of hydrogen cyanide to the carbonyl group with C#N

substituent	molecule	product	reaction enthalpy (kJ/mol)
methylsulfonyl	C=Cc1cccc(C(=O)CS(C)(=O)=O)c1	C=Cc1cccc(C(O)(C#N)CS(C)(=O)=O)c1	-39
carbamoyl	C=Cc1cccc(C(=O)CC(N)=O)c1	C=Cc1cccc(C(O)(C#N)CC(N)=O)c1	-40
mercapto	C=Cc1cccc(C(=O)CS)c1	C=Cc1cccc(C(O)(C#N)CS)c1	-47
methoxy	C=Cc1cccc(C(=O)COC)c1	C=Cc1cccc(C(O)(C#N)COC)c1	-49
acetoxy	C=Cc1cccc(C(=O)COC(C)=O)c1	C=Cc1cccc(C(O)(C#N)COC(C)=O)c1	-43
cyclopropyl	C=Cc1cccc(C(=O)CC2CC2)c1	C=Cc1cccc(C(O)(C#N)CC2CC2)c1	-41
cyano	C=Cc1cccc(C(=O)CC#N)c1	C=Cc1cccc(C(O)(C#N)CC#N)c1	-34
methyl	C=Cc1cccc(C(=O)CC)c1	C=Cc1cccc(C(O)(C#N)CC)c1	-37
benzyl	C=Cc1cccc(C(=O)CCc2ccccc2)c1	C=Cc1cccc(C(O)(C#N)CCc2ccccc2)c1	-35
ethyl	C=Cc1cccc(C(=O)CCC)c1	C=Cc1cccc(C(O)(C#N)CCC)c1	-37
aminomethyl	C=Cc1cccc(C(=O)CCN)c1	C=Cc1cccc(C(O)(C#N)CCN)c1	-41
trifluoromethyl	C=Cc1cccc(C(=O)CC(F)(F)F)c1	C=Cc1cccc(C(O)(C#N)CC(F)(F)F)c1	-31
hydroxymethyl	C=Cc1cccc(C(=O)CCO)c1	C=Cc1cccc(C(O)(C#N)CCO)c1	-36
H	C=Cc1cccc(C(C)=O)c1	C=Cc1cccc(C(C)(O)C#N)c1	-34
fluoro	C=Cc1cccc(C(=O)CF)c1	C=Cc1cccc(C(O)(C#N)CF)c1	-48
acetamido	C=Cc1cccc(C(=O)CNC(C)=O)c1	C=Cc1cccc(C(O)(C#N)CNC(C)=O)c1	-44
amino	C=Cc1cccc(C(=O)CN)c1	C=Cc1cccc(C(O)(C#N)CN)c1	-49
vinyl	C=CCC(=O)c1cccc(C=C)c1	C=CCC(O)(C#N)c1cccc(C=C)c1	-42
tert-butyl	C=Cc1cccc(C(=O)CC(C)(C)C)c1	C=Cc1cccc(C(O)(C#N)CC(C)(C)C)c1	-27
chloro	C=Cc1cccc(C(=O)CCl)c1	C=Cc1cccc(C(O)(C#N)CCl)c1	-45

### Bond dissociation enthalpy

substituent	molecule	product	bond dissociation enthalpy (kJ/mol)
bromo	O=CCNC(=O)NCBr	[NH]CC=O + O=[C]NCBr	408
vinyl	C=CCNC(=O)NCC=O	C=CCN[C]=O + [NH]CC=O	398
ethyl	CCCNC(=O)NCC=O	CCCN[C]=O + [NH]CC=O	397
cyclopropyl	O=CCNC(=O)NCC1CC1	[NH]CC=O + O=[C]NCC1CC1	397
hydroxymethyl	O=CCNC(=O)NCCO	[NH]CC=O + O=[C]NCCO	405
carbamoyl	NC(=O)CNC(=O)NCC=O	NC(=O)CN[C]=O + [NH]CC=O	403
aminomethyl	NCCNC(=O)NCC=O	NCCN[C]=O + [NH]CC=O	400
nitro	O=CCNC(=O)NC[N+](=O)[O-]	[NH]CC=O + O=[C]NC[N+](=O)[O-]	415
H	CNC(=O)NCC=O	CN[C]=O + [NH]CC=O	397
trifluoromethyl	O=CCNC(=O)NCC(F)(F)F	[NH]CC=O + O=[C]NCC(F)(F)F	404
carboxy	O=CCNC(=O)NCC(=O)O	[NH]CC=O + O=[C]NCC(=O)O	401
fluoro	O=CCNC(=O)NCF	[NH]CC=O + O=[C]NCF	405
tert-butyl	CC(C)(C)CNC(=O)NCC=O	CC(C)(C)CN[C]=O + [NH]CC=O	396
ethynyl	C#CCNC(=O)NCC=O	C#CCN[C]=O + [NH]CC=O	399
formyl	O=CCNC(=O)NCC=O	[NH]CC=O + O=[C]NCC=O	401
isopropyl	CC(C)CNC(=O)NCC=O	CC(C)CN[C]=O + [NH]CC=O	396
methylsulfonyl	CS(=O)(=O)CNC(=O)NCC=O	CS(=O)(=O)CN[C]=O + [NH]CC=O	409
benzyl	O=CCNC(=O)NCCc1ccccc1	[NH]CC=O + O=[C]NCCc1ccccc1	398
methoxycarbonyl	COC(=O)CNC(=O)NCC=O	COC(=O)CN[C]=O + [NH]CC=O	399
cyano	N#CCNC(=O)NCC=O	N#CCN[C]=O + [NH]CC=O	406

### Deprotonation enthalpy

substituent	molecule	product	deprotonation enthalpy (kJ/mol)
tert-butyl	CC(C)(C)CC(O)CON=O	CC(C)(C)CC([O-])CON=O	1508
ethynyl	C#CCC(O)CON=O	C#CCC([O-])CON=O	1508
fluoro	O=NOCC(O)CF	O=NOCC([O-])CF	1499
methoxycarbonyl	COC(=O)CC(O)CON=O	COC(=O)CC([O-])CON=O	1507
benzyl	O=NOCC(O)CCc1ccccc1	O=NOCC([O-])CCc1ccccc1	1507
H	CC(O)CON=O	CC([O-])CON=O	1528
hydroxymethyl	O=NOCC(O)CCO	O=NOCC([O-])CCO	1470